Calculated molecules in contact (isolated molecules, best geometry found, against the relaxed molecules far apart, machine-learned potential, ±0.4 kJ/mol)

pair                                          binding energy (kJ/mol)  closest contact
NC(=O)/C=C/S with ethanol, CCO                45                       O···H 1.86 Å
C/C=C/[C@@H]1CO1 with phenol, Oc1ccccc1       37                       O···H 1.82 Å
C=CC(=C)C=O with benzonitrile, N#Cc1ccccc1    21                       O···H 2.64 Å
NC[C@@H](Br)CO with toluene, Cc1ccccc1        27                       H···H 2.41 Å
C[P@@H]N(C)C with water, O                    27                       N···H 1.97 Å
O[C@@H]1CN1 with ethylene oxide, C1CO1        36                       H···O 1.84 Å
hydrogen fluoride, F with thiophene, c1ccsc1  19                       H···C 2.27 Å
C=CCCCC with acetic acid, CC(=O)O             13                       H···H 2.42 Å